Calculated positions (Å), relaxed positions (Å), forces (eV/Å, ±0.009) and work on the way back, half of force times distance (eV), distorted molecules. Atoms in the order of the SMILES, hydrogens last

# NC(=O)CSC(=O)C[SiH3]

atom,x (Å),y (Å),z (Å),x0 (Å),y0 (Å),z0 (Å),Fx (eV/Å),Fy (eV/Å),Fz (eV/Å),work (eV)
N1,-2.87,-0.16,0.77,-2.85,-0.21,0.79,-0.30,-2.63,0.14,0.06
C2,-2.48,-1.51,0.68,-2.41,-1.49,0.70,1.34,1.63,0.71,0.07
O3,-2.90,-2.42,1.38,-2.89,-2.42,1.33,-0.11,0.80,-0.97,0.02
C4,-1.23,-1.67,-0.25,-1.27,-1.68,-0.28,-1.17,0.21,-0.16,0.02
S5,0.35,-1.28,0.51,0.33,-1.30,0.46,-0.56,0.58,-0.32,0.01
C6,0.42,0.50,0.09,0.43,0.44,0.12,-1.84,-2.41,0.26,0.07
O7,-0.53,1.09,-0.38,-0.48,1.06,-0.39,0.72,0.25,0.00,0.01
C8,1.72,0.94,0.44,1.75,1.04,0.47,1.44,4.85,-0.06,0.26
Si9,2.84,1.21,-1.10,2.80,1.30,-1.07,-1.19,2.42,0.27,0.14
H10,-3.57,0.02,1.47,-3.54,0.00,1.50,0.27,0.32,-0.17,0.00
H11,-2.26,0.54,0.38,-2.33,0.53,0.35,-0.13,0.12,-0.02,0.00
H12,-1.18,-2.68,-0.58,-1.23,-2.74,-0.55,0.05,-1.11,0.05,0.03
H13,-1.33,-1.10,-1.18,-1.38,-1.06,-1.16,-0.01,0.33,0.35,0.01
H14,2.25,0.33,1.12,2.29,0.40,1.17,0.29,-0.86,0.82,0.00
H15,1.60,2.02,0.92,1.57,2.01,0.93,0.39,-1.97,-0.86,0.00
H16,2.92,-0.03,-1.76,3.00,0.01,-1.75,0.43,-1.33,-0.68,-0.01
H17,4.12,1.84,-0.65,4.10,1.85,-0.66,-0.20,-0.41,-0.11,0.00
H18,2.13,2.21,-2.04,2.12,2.24,-1.97,0.58,-0.79,0.75,0.01

Sum of the work: 0.71 eV. Energy above the relaxed shape: 0.73 eV

# CS[C@@H]1O[C@@H]1c1ccc(C(F)(F)F)cc1

atom,x (Å),y (Å),z (Å),x0 (Å),y0 (Å),z0 (Å),Fx (eV/Å),Fy (eV/Å),Fz (eV/Å),work (eV)
C1,-0.47,-0.97,4.25,-0.49,-0.99,4.23,-2.83,-1.50,-0.67,0.05
S2,-0.70,-0.87,2.33,-0.79,-0.87,2.45,-1.88,1.43,3.88,0.32
C3,0.67,-1.71,1.93,0.67,-1.70,1.91,1.19,-1.28,0.60,-0.01
O4,1.95,-1.01,1.64,1.88,-0.95,1.72,-1.62,1.25,1.27,0.15
C5,1.02,-1.32,0.61,1.22,-1.46,0.56,6.66,-7.41,-2.59,1.25
C6,0.59,-0.47,-0.44,0.64,-0.48,-0.39,0.26,2.08,1.27,0.03
C7,0.64,0.92,-0.06,0.61,0.88,-0.11,-0.12,-1.47,1.27,0.00
C8,0.03,1.74,-0.89,0.06,1.77,-1.02,-1.75,-2.12,-6.52,0.37
C9,-0.51,1.33,-2.32,-0.46,1.30,-2.22,4.17,-6.44,6.78,0.54
C10,-1.10,2.14,-3.24,-1.02,2.24,-3.24,4.62,6.29,-2.99,0.50
F11,-0.19,2.37,-4.36,-0.21,2.37,-4.30,-0.53,-0.89,0.95,0.03
F12,-1.11,3.42,-2.77,-1.22,3.46,-2.74,-1.37,-0.11,0.28,0.08
F13,-2.14,1.81,-3.81,-2.20,1.81,-3.71,-4.47,-1.20,-1.28,0.07
C14,-0.33,-0.07,-2.64,-0.43,-0.07,-2.51,0.42,4.13,4.06,0.24
C15,0.21,-0.94,-1.66,0.13,-0.95,-1.60,-1.64,-0.54,-1.58,0.02
H16,-1.43,-0.52,4.72,-1.35,-0.54,4.72,1.94,-0.47,-0.68,0.08
H17,-0.42,-2.05,4.56,-0.41,-2.03,4.53,-0.38,1.03,-0.63,0.02
H18,0.46,-0.58,4.54,0.41,-0.45,4.50,0.70,1.17,0.18,0.05
H19,0.76,-2.72,2.41,0.83,-2.67,2.37,0.30,0.79,-0.96,0.05
H20,1.79,-2.32,0.14,1.73,-2.30,0.10,-2.98,2.37,0.33,0.11
H21,0.97,1.29,0.98,1.02,1.23,0.83,-0.30,-0.97,-1.89,0.16
H22,0.05,2.72,-0.87,0.04,2.83,-0.80,-0.15,4.79,1.05,0.30
H23,-0.89,-0.40,-3.40,-0.83,-0.42,-3.45,-1.20,-1.57,-3.05,0.06
H24,0.00,-1.99,-1.94,0.16,-2.01,-1.83,0.96,0.65,0.92,0.12

Sum of the work: 4.58 eV. Energy above the relaxed shape: 4.91 eV